**Reaction enthalpies from bond strengths, computed (gas phase, 298.15 K, bond dissociation enthalpies in kcal/mol, from a machine-learned potential, ±0.5 kcal/mol)**

CC(C)C1CCCCC1F + hydrogen fluoride (F) → fluoromethane (CF) + CCC1CCCCC1F
Broken: C-C in CC(C)C1CCCCC1F 87.4, F-H in hydrogen fluoride (F) 136.3
Formed: C-F in fluoromethane (CF) 110.3, C-H in CCC1CCCCC1F 99.1
ΔH = 223.7 - 209.4 = 14.3 kcal/mol